**Effects of one substituent (computed, gas phase, 298.15 K, ±0.5 kcal/mol)**

Bond dissociation enthalpy

substituent     molecule                            product                            bond dissociation enthalpy (kcal/mol)
carboxymethyl   O=C(O)CC(c1ccccc1)c1ccco1           O=C(O)CC(c1[c]cccc1)c1ccco1 + [H]  112.2
cyclopropyl     c1ccc(C(c2ccco2)C2CC2)cc1           [c]1ccccc1C(c1ccco1)C1CC1 + [H]    112.3
isopropyl       CC(C)C(c1ccccc1)c1ccco1             CC(C)C(c1[c]cccc1)c1ccco1 + [H]    112.4
allyl           C=CCC(c1ccccc1)c1ccco1              C=CCC(c1[c]cccc1)c1ccco1 + [H]     112.8
difluoromethyl  FC(F)C(c1ccccc1)c1ccco1             FC(F)C(c1[c]cccc1)c1ccco1 + [H]    112.8
H               2-benzylfuran (c1ccc(Cc2ccco2)cc1)  [c]1ccccc1Cc1ccco1 + [H]           112.9
ethynyl         C#CC(c1ccccc1)c1ccco1               C#CC(c1[c]cccc1)c1ccco1 + [H]      113.6

Deprotonation enthalpy

substituent      molecule                  product                      deprotonation enthalpy (kcal/mol)
nitro            C#CCNC(=O)C[N+](=O)[O-]   C#CC[N-]C(=O)C[N+](=O)[O-]   340.0
4-cyanophenyl    C#CCNC(=O)Cc1ccc(C#N)cc1  C#CC[N-]C(=O)Cc1ccc(C#N)cc1  342.5
acetamido        C#CCNC(=O)CNC(C)=O        C#CC[N-]C(=O)CNC(C)=O        343.8
difluoromethyl   C#CCNC(=O)CC(F)F          C#CC[N-]C(=O)CC(F)F          345.3
chloro           C#CCNC(=O)CCl             C#CC[N-]C(=O)CCl             349.2
methoxycarbonyl  C#CCNC(=O)CC(=O)OC        C#CC[N-]C(=O)CC(=O)OC        350.1
vinyl            C#CCNC(=O)CC=C            C#CC[N-]C(=O)CC=C            352.2
4-aminophenyl    C#CCNC(=O)Cc1ccc(N)cc1    C#CC[N-]C(=O)Cc1ccc(N)cc1    352.8

substituent      molecule                 product                      deprotonation enthalpy (kcal/mol)
nitro            CC(C)(C#N)C[N+](=O)[O-]  CC(C)(C#N)[CH-][N+](=O)[O-]  343.5
formyl           CC(C)(C#N)CC=O           CC(C)(C#N)[CH-]C=O           349.4
acetyl           CC(=O)CC(C)(C)C#N        CC(=O)[CH-]C(C)(C)C#N        352.1
methylsulfonyl   CC(C)(C#N)CS(C)(=O)=O    CC(C)(C#N)[CH-]S(C)(=O)=O    354.7
carboxy          CC(C)(C#N)CC(=O)O        CC(C)(C#N)[CH-]C(=O)O        354.8
methoxycarbonyl  COC(=O)CC(C)(C)C#N       COC(=O)[CH-]C(C)(C)C#N       357.9
cyano            CC(C)(C#N)CC#N           CC(C)(C#N)[CH-]C#N           359.8
carbamoyl        CC(C)(C#N)CC(N)=O        CC(C)(C#N)[CH-]C(N)=O        361.9